Bond dissociation enthalpies, computed (gas phase, 298.15 K, machine-learned potential, ±0.02 eV):

NCc1cc(N)cs1:

bond	radicals formed	bond dissociation enthalpy (eV)
C-N	[NH2] (amino radical) + [CH2]c1cc(N)cs1	3.033
C-H	N[CH]c1cc(N)cs1 + [H] (hydrogen atom)	3.432
N-H	[NH]c1csc(CN)c1 + [H] (hydrogen atom)	3.792
C-C	[CH2]N + Nc1c[c]sc1	4.351
N-H	[NH]Cc1cc(N)cs1 + [H] (hydrogen atom)	4.373
C-N	NCc1c[c]cs1 + [NH2] (amino radical)	4.512
C-H	NCc1[c]c(N)cs1 + [H] (hydrogen atom)	4.998
C-H	NCc1cc(N)[c]s1 + [H] (hydrogen atom)	5.128

CC(=O)c1cccc(C#N)c1C(C)(C)C:

bond	radicals formed	bond dissociation enthalpy (eV)
C-C	C[C](C)c1c(C#N)cccc1C(C)=O + [CH3] (methyl radical)	3.100
C-C	[CH3] (methyl radical) + CC(C)(C)c1c([C]=O)cccc1C#N	3.515
C-C	C[C]=O (acetyl radical) + CC(C)(C)c1[c]cccc1C#N	3.698
C-C	CC(=O)c1[c]c(C#N)ccc1 + C[C](C)C (tert-butyl radical)	3.821
C-H	[CH2]C(=O)c1cccc(C#N)c1C(C)(C)C + [H] (hydrogen atom)	4.146
C-H	[CH2]C(C)(C)c1c(C#N)cccc1C(C)=O + [H] (hydrogen atom)	4.308
C-H	CC(=O)c1[c]ccc(C#N)c1C(C)(C)C + [H] (hydrogen atom)	4.857
C-H	CC(=O)c1c[c]cc(C#N)c1C(C)(C)C + [H] (hydrogen atom)	4.936
C-H	CC(=O)c1cc[c]c(C#N)c1C(C)(C)C + [H] (hydrogen atom)	4.952
C-C	CC(=O)c1ccc[c]c1C(C)(C)C + [C]#N	5.484

Cc1ccc(Cc2ccccc2)o1:

bond	radicals formed	bond dissociation enthalpy (eV)
C-H	Cc1ccc([CH]c2ccccc2)o1 + [H] (hydrogen atom)	3.384
C-H	[CH2]c1ccc(Cc2ccccc2)o1 + [H] (hydrogen atom)	3.738
C-C	[CH2]c1ccc(C)o1 + [c]1ccccc1 (phenyl radical)	3.768
C-C	Cc1cc[c]o1 + [CH2]c1ccccc1 (benzyl radical)	4.328
C-H	Cc1ccc(Cc2c[c]ccc2)o1 + [H] (hydrogen atom)	4.882
C-C	[CH3] (methyl radical) + [c]1ccc(Cc2ccccc2)o1	4.883
C-H	Cc1ccc(Cc2[c]cccc2)o1 + [H] (hydrogen atom)	4.893
C-H	Cc1ccc(Cc2cc[c]cc2)o1 + [H] (hydrogen atom)	4.893
C-H	Cc1[c]cc(Cc2ccccc2)o1 + [H] (hydrogen atom)	5.187
C-H	Cc1c[c]c(Cc2ccccc2)o1 + [H] (hydrogen atom)	5.203

CCNC(=O)NCNC(C)=O:

bond	radicals formed	bond dissociation enthalpy (eV)
C-C	[CH3] (methyl radical) + [CH2]NC(=O)NCNC(C)=O	3.650
C-C	CCNC(=O)NCN[C]=O + [CH3] (methyl radical)	3.875
C-N	CCNC([NH])=O + [CH2]NC(C)=O	3.883
C-N	[CH2]C (ethyl radical) + CC(=O)NCNC([NH])=O	3.991
C-H	C[CH]NC(=O)NCNC(C)=O + [H] (hydrogen atom)	4.057
C-H	CCNC(=O)N[CH]NC(C)=O + [H] (hydrogen atom)	4.102
C-N	[CH2]NC(=O)NCC + CC([NH])=O	4.114
C-N	CC[NH] + CC(=O)NCN[C]=O	4.169
C-N	CCN[C]=O + CC(=O)NC[NH]	4.235
C-H	[CH2]C(=O)NCNC(=O)NCC + [H] (hydrogen atom)	4.261
C-N	CCNC(=O)NC[NH] + C[C]=O (acetyl radical)	4.345
C-H	[CH2]CNC(=O)NCNC(C)=O + [H] (hydrogen atom)	4.433
N-H	CC[N]C(=O)NCNC(C)=O + [H] (hydrogen atom)	4.482
N-H	CCNC(=O)[N]CNC(C)=O + [H] (hydrogen atom)	4.594
N-H	CCNC(=O)NC[N]C(C)=O + [H] (hydrogen atom)	4.762